Conformers (computed, isolated molecules, atoms numbered as in the SMILES, hydrogens last, from a machine-learned potential, ±0.4 kJ/mol):

**NC[C@H]1COC(=O)[C@H]1c1ccccc1**

| conformer | shape | energy above the lowest (kJ/mol) |
| --- | --- | --- |
| 1 | H15-N1-C2-C3 -168°; N1-C2-C3-C4 66°; C6-C8-C9-C10 23° | 0.00 |
| 2 | H15-N1-C2-C3 -172°; N1-C2-C3-C4 59°; C6-C8-C9-C10 -149° | 1.25 |
| 3 | H15-N1-C2-C3 -70°; N1-C2-C3-C4 174°; C6-C8-C9-C10 29° | 1.45 |
| 4 | H15-N1-C2-C3 74°; N1-C2-C3-C4 165°; C6-C8-C9-C10 29° | 2.71 |
| 5 | H15-N1-C2-C3 -75°; N1-C2-C3-C4 -43°; C6-C8-C9-C10 -152° | 4.40 |

**C=C[C@]12CNC[C@H]1SC2**

| conformer | shape | energy above the lowest (kJ/mol) |
| --- | --- | --- |
| 1 | C1-C2-C3-C4 -119° | 0.00 |
| 2 | C1-C2-C3-C4 114° | 2.53 |
| 3 | C1-C2-C3-C4 101° | 8.33 |
| 4 | C1-C2-C3-C4 125° | 8.69 |

**O=C(/C=C(\O)S)CBr**

| conformer | shape | energy above the lowest (kJ/mol) |
| --- | --- | --- |
| 1 | O1-C2-C3-C4 0°; C3-C4-O5-H10 0°; C3-C4-S6-H11 179°; O1-C2-C7-Br8 -124°; hydrogen bond O5-H···O1 1.60 Å | 0.00 |
| 2 | O1-C2-C3-C4 0°; C3-C4-O5-H10 0°; C3-C4-S6-H11 -1°; O1-C2-C7-Br8 -133°; hydrogen bond O5-H···O1 1.60 Å | 2.51 |

**C1CC[C@H]2COO[C@H]2CC1**

| conformer | shape | energy above the lowest (kJ/mol) |
| --- | --- | --- |
| 1 | differs in other angles | 0.00 |
| 2 | differs in other angles | 4.00 |

**COc1ccc(CCc2ccncc2)cc1**

| conformer | shape | energy above the lowest (kJ/mol) |
| --- | --- | --- |
| 1 | C1-O2-C3-C4 0°; C5-C6-C7-C8 -95°; C6-C7-C8-C9 63°; C7-C8-C9-C10 -91° | 0.00 |
| 2 | C1-O2-C3-C4 0°; C5-C6-C7-C8 -83°; C6-C7-C8-C9 -64°; C7-C8-C9-C10 -87° | 1.03 |
| 3 | C1-O2-C3-C4 1°; C5-C6-C7-C8 -79°; C6-C7-C8-C9 -62°; C7-C8-C9-C10 -88° | 1.05 |
| 4 | C1-O2-C3-C4 0°; C5-C6-C7-C8 -90°; C6-C7-C8-C9 -180°; C7-C8-C9-C10 -89° | 3.84 |
| 5 | C1-O2-C3-C4 1°; C5-C6-C7-C8 -92°; C6-C7-C8-C9 180°; C7-C8-C9-C10 -180° | 7.62 |

**C1CC[C@H]2CO[C@H]2COC1**

| conformer | shape | energy above the lowest (kJ/mol) |
| --- | --- | --- |
| 1 | differs in other angles | 0.00 |
| 2 | differs in other angles | 5.69 |
| 3 | differs in other angles | 7.95 |
| 4 | differs in other angles | 8.72 |